Bonds broken and formed (computed, isolated molecules, 298.15 K, bond dissociation enthalpies in kJ/mol, ±2 kJ/mol)

C#Cc1ccc(C=O)cn1 + [H][H] (hydrogen) -> C#Cc1ccccn1 (2-ethynylpyridine) + C=O (formaldehyde); broken C-C in C#Cc1ccc(C=O)cn1 414, H-H in [H][H] (hydrogen) 435; formed C-H in C#Cc1ccccn1 (2-ethynylpyridine) 475, C-H in C=O (formaldehyde) 368; ΔH 849 - 843 = 6 kJ/mol

CC(C)NC(N)=O + BrBr (bromine) -> NC(=O)NBr + CC(C)Br; broken N-C in CC(C)NC(N)=O 384, Br-Br in BrBr (bromine) 192; formed N-Br in NC(=O)NBr 220, C-Br in CC(C)Br 298; ΔH 576 - 518 = 58 kJ/mol

Cc1cccc(Cl)c1 + S (hydrogen sulfide) -> SCc1cccc(Cl)c1 + [H][H] (hydrogen); broken C-H in Cc1cccc(Cl)c1 376, S-H in S (hydrogen sulfide) 380; formed C-S in SCc1cccc(Cl)c1 260, H-H in [H][H] (hydrogen) 435; ΔH 756 - 695 = 61 kJ/mol

CCC(C)(C)O + C (methane) -> CC (ethane) + CC(C)(C)O (tert-butanol); broken C-C in CCC(C)(C)O 375, C-H in C (methane) 438; formed C-C in CC (ethane) 377, C-H in CC(C)(C)O (tert-butanol) 429; ΔH 813 - 806 = 7 kJ/mol

CCCC(=O)ON=CN(C)C + ClCl (chlorine) -> Cl (hydrogen chloride) + CCCC(=O)ON=CN(C)CCl; broken H-C in CCCC(=O)ON=CN(C)C 386, Cl-Cl in ClCl (chlorine) 242; formed H-Cl in Cl (hydrogen chloride) 431, C-Cl in CCCC(=O)ON=CN(C)CCl 329; ΔH 628 - 760 = -132 kJ/mol